Calculated isomers (isolated molecules, 298.15 K)

C5H4BrNO (±0.008 eV)

isomer	enthalpy above the lowest of these (eV)
C#C[C@H]1C(=O)N[C@H]1Br	0.050
C#C[C@H]1C(=O)N[C@@H]1Br	0.000

C6H12O2S2 (±0.009 eV)

isomer	enthalpy above the lowest of these (eV)
CS(=O)(=O)[C@H]1CC[C@H](S)C1	0.000
CS(=O)(=O)[C@H]1CC[C@@H](S)C1	0.000

C9H8N2 (±0.02 eV)

isomer	enthalpy above the lowest of these (eV)
C=NCc1ccc(C#N)cc1	0.497
C/C(=C\C#N)c1ccncc1	0.261
C/N=C/c1ccc(C#N)cc1	0.196
N#Cc1ccc(/C=C/N)cc1	0.039
N#C/C=C/c1ccc(N)cc1	0.000

C10H7Cl (±0.02 eV)

isomer	enthalpy above the lowest of these (eV)
C#C/C=C/c1ccc(Cl)cc1	2.438
1-chloronaphthalene, Clc1cccc2ccccc12	0.009
Clc1ccc2ccccc2c1	0.000

C14H26NPS (±0.012 eV)

isomer	enthalpy above the lowest of these (eV)
CP(C)[C@H]1CC[C@H]2[C@H](N)CS[C@@H]3CCCC[C@]321	0.643
CP(C)[C@H]1CC[C@@H]2[C@H](N)CS[C@H]3CCCC[C@@]321	0.557
CP(C)[C@H]1CC[C@H]2[C@@H](N)CS[C@H]3CCCC[C@]231	0.171
CP(C)[C@H]1CC[C@H]2[C@H](N)CS[C@@H]3CCCC[C@@]321	0.000

C12H25N3O2 (±0.012 eV)

isomer	enthalpy above the lowest of these (eV)
CC(=O)N(C)[C@H]1OCC[C@](C)(CN)[C@H]1N(C)C	0.217
CC(=O)N(C)[C@H]1OCC[C@](C)(CN)[C@@H]1N(C)C	0.177
CC(=O)N(C)[C@H]1OCC[C@@](C)(CN)[C@H]1N(C)C	0.121
CC(=O)N(C)[C@H]1OCC[C@@](C)(CN)[C@@H]1N(C)C	0.000

C14H18BNO3 (±0.013 eV)

isomer	enthalpy above the lowest of these (eV)
OB(O)[C@H]1CCC[C@@H]1C#C[C@@H](O)Cc1cccnc1	0.068
OB(O)[C@H]1CCC[C@H]1C#C[C@@H](O)Cc1cccnc1	0.065
OB(O)[C@H]1CCC[C@H]1C#C[C@H](O)Cc1cccnc1	0.060
OB(O)[C@H]1CCC[C@@H]1C#C[C@H](O)Cc1cccnc1	0.000

C10H22NP (±0.01 eV)

isomer	enthalpy above the lowest of these (eV)
C[P@](CC(C)(C)C)[C@H]1CCCN1	0.017
C[P@](CC(C)(C)C)[C@@H]1CCCN1	0.000